Computed bond dissociation enthalpy by substituent (isolated molecules, 298.15 K, ±2 kJ/mol)

substituent: molecule | product | bond dissociation enthalpy (kJ/mol)
hydroxymethyl: CC(=O)OCCCCCCO | CC(=O)OCC[CH]CCCO + [H] | 412
dimethylamino: CC(=O)OCCCCCN(C)C | CC(=O)OCC[CH]CCN(C)C + [H] | 411
nitro: CC(=O)OCCCCC[N+](=O)[O-] | CC(=O)OCC[CH]CC[N+](=O)[O-] + [H] | 415
carboxy: CC(=O)OCCCCCC(=O)O | CC(=O)OCC[CH]CCC(=O)O + [H] | 416
acetamido: CC(=O)NCCCCCOC(C)=O | CC(=O)NCC[CH]CCOC(C)=O + [H] | 405
ethynyl: C#CCCCCCOC(C)=O | C#CCC[CH]CCOC(C)=O + [H] | 415
vinyl: C=CCCCCCOC(C)=O | C=CCC[CH]CCOC(C)=O + [H] | 414
cyano: CC(=O)OCCCCCC#N | CC(=O)OCC[CH]CCC#N + [H] | 413
mercapto: CC(=O)OCCCCCS | CC(=O)OCC[CH]CCS + [H] | 412
methoxy: COCCCCCOC(C)=O | COCC[CH]CCOC(C)=O + [H] | 412
acetyl: CC(=O)CCCCCOC(C)=O | CC(=O)CC[CH]CCOC(C)=O + [H] | 408
ethyl: CCCCCCCOC(C)=O | CCCC[CH]CCOC(C)=O + [H] | 414

dimethylamino: CC(CCCc1ccccc1)N(C)C | CC(C[CH]Cc1ccccc1)N(C)C + [H] | 413
amino: CC(N)CCCc1ccccc1 | CC(N)C[CH]Cc1ccccc1 + [H] | 411
methylsulfonyl: CC(CCCc1ccccc1)S(C)(=O)=O | CC(C[CH]Cc1ccccc1)S(C)(=O)=O + [H] | 411
fluoro: CC(F)CCCc1ccccc1 | CC(F)C[CH]Cc1ccccc1 + [H] | 415
cyano: CC(C#N)CCCc1ccccc1 | CC(C#N)C[CH]Cc1ccccc1 + [H] | 413
isopropyl: CC(C)C(C)CCCc1ccccc1 | CC(C)C(C)C[CH]Cc1ccccc1 + [H] | 412
vinyl: C=CC(C)CCCc1ccccc1 | C=CC(C)C[CH]Cc1ccccc1 + [H] | 415
acetoxy: CC(=O)OC(C)CCCc1ccccc1 | CC(=O)OC(C)C[CH]Cc1ccccc1 + [H] | 414
hydroxy: CC(O)CCCc1ccccc1 | CC(O)C[CH]Cc1ccccc1 + [H] | 413
nitro: CC(CCCc1ccccc1)[N+](=O)[O-] | CC(C[CH]Cc1ccccc1)[N+](=O)[O-] + [H] | 414
methoxycarbonyl: COC(=O)C(C)CCCc1ccccc1 | COC(=O)C(C)C[CH]Cc1ccccc1 + [H] | 412
tert-butyl: CC(CCCc1ccccc1)C(C)(C)C | CC(C[CH]Cc1ccccc1)C(C)(C)C + [H] | 409